Geometry, calculated (gas phase, Å, at the energy minimum)

42
C16H22N4
H -4.08 3.65 0.97
C -1.35 1.76 1.57
H 3.65 0.71 1.63
H -2.63 1.62 -0.21
H -3.54 3.35 3.39
C 1.06 -2.89 -1.97
C -1.99 2.07 2.93
H -1.23 0.69 1.42
H -1.85 -0.87 -2.05
C 1.06 -1.60 -1.19
C 0.16 -0.55 -1.44
C 1.99 -1.36 -0.18
N 0.13 0.60 -0.75
N 1.05 2.01 0.91
H -0.96 0.29 -3.03
C 3.93 -1.40 1.06
C -0.02 2.44 1.45
C -3.54 2.80 1.40
H 0.03 3.43 1.91
H 2.67 -0.43 2.55
C 3.08 -0.22 1.56
H 4.37 -1.98 1.86
C -2.36 2.35 0.54
C 1.03 0.78 0.23
H 0.28 -1.51 -4.14
N -2.89 3.18 2.64
H -0.12 -3.92 -3.45
H 3.38 -2.84 -0.39
H 1.91 -2.90 -2.65
N 2.98 -2.22 0.29
H 4.73 -1.03 0.41
H -1.42 -1.95 -4.18
C -0.57 -1.79 -3.52
C -0.88 -0.68 -2.53
H -2.53 1.17 3.28
C -0.23 -3.08 -2.77
H 1.20 -3.72 -1.27
H -4.25 1.97 1.54
H -1.05 -3.32 -2.09
H -1.26 2.34 3.69
C 1.99 -0.17 0.53
H -1.92 3.21 0.03
SMILES: C(=N/c1nc2c(c3c1CCN3)CCCC2)/[C@@H]1CCNC1

20
C6H12Cl2
C -1.80 0.72 1.39
H 1.98 -0.17 0.10
C -0.47 0.78 0.65
H 0.50 2.05 -0.84
H 1.26 0.01 -1.50
Cl 1.94 -3.03 0.45
H -1.82 -0.10 2.11
H -2.62 0.57 0.69
H -1.98 1.65 1.93
H -1.21 1.76 -1.13
H 2.69 -1.96 -1.48
C -0.11 -0.57 0.04
H -0.17 -1.33 0.81
C 1.73 -1.99 -0.99
C 1.26 -0.60 -0.60
C -0.47 1.93 -0.36
H 0.32 0.97 1.39
H 1.01 -2.49 -1.63
Cl -1.34 -1.08 -1.19
H -0.71 2.86 0.15
SMILES: CC(C)[C@@H](Cl)CCCl

17
C5H10N2
H 0.35 -0.48 -2.88
C -0.50 -0.46 1.33
H -2.27 0.30 2.26
H 1.24 -1.10 0.17
H 1.77 -0.60 -1.83
C -1.75 0.36 1.31
C -0.09 -1.15 2.41
N 1.36 1.29 -2.56
H -1.52 1.40 1.09
H 0.83 -1.73 2.38
H -0.65 -1.15 3.33
H -2.41 0.01 0.52
H 0.56 1.87 -2.80
C 0.90 0.01 -2.08
H 1.85 1.78 -1.82
N -0.01 0.12 -0.94
C 0.32 -0.50 0.12
SMILES: C=C(C)/C=N/CN